Computed reaction thermochemistry (isolated molecules, 298.15 K, machine-learned potential, ±0.6 kcal/mol)

| reaction | type | ΔH (kcal/mol) |
| --- | --- | --- |
| COc1cscc1F + ClCl (chlorine) → Fc1cscc1OCCl + Cl (hydrogen chloride) | chlorination of a saturated carbon | -29.6 |
| COc1cscc1F + O[N+](=O)[O-] (nitric acid) → COc1c(F)csc1[N+](=O)[O-] + O (water) | nitration of the aromatic ring with nitric acid | -21.1 |
| COc1cscc1F + ClCl (chlorine) → COc1csc(Cl)c1F + Cl (hydrogen chloride) | chlorination of the aromatic ring | -23.7 |
| COc1cscc1F + O[N+](=O)[O-] (nitric acid) → COc1csc([N+](=O)[O-])c1F + O (water) | nitration of the aromatic ring with nitric acid | -22.3 |
| COC(=O)CNCBr + ClCl (chlorine) → COC(=O)C(Cl)NCBr + Cl (hydrogen chloride) | chlorination of a saturated carbon | -27.0 |
| COC(=O)CNCBr + Cl (hydrogen chloride) → COC(=O)CNCCl + Br (hydrogen bromide) | exchange of bromine for chlorine | 2.7 |
| COC(=O)CNCBr + ClCl (chlorine) → COC(=O)CNC(Cl)Br + Cl (hydrogen chloride) | chlorination of a saturated carbon | -25.3 |
| COC(=O)CNCBr + C (methane) → CCNCBr + COC=O (methyl formate) | exchange of groups with methane | 8.2 |
| CC1CCC(CN)C1 + C (methane) → CC1CCC(C)C1 + CN (methylamine) | exchange of groups with methane | 4.7 |
| CC1CCC(CN)C1 + ClCl (chlorine) → NCC1CCC(CCl)C1 + Cl (hydrogen chloride) | chlorination of a saturated carbon | -29.0 |
| CC1CCC(CN)C1 + ClCl (chlorine) → CC1CCC(CN)C1Cl + Cl (hydrogen chloride) | chlorination of a saturated carbon | -32.8 |